**Calculated geometry (gas phase, Å, at the energy minimum)**

C=C(CO/C=C\c1ccco1)C(C)=O, C11H12O3

26
C11H12O3
C -3.945 0.227 1.862
C 1.497 0.397 0.904
H 1.146 0.539 -2.213
C 1.866 -0.257 -2.185
C 2.414 -0.991 -3.282
O 3.336 -1.745 -1.395
C -1.570 0.675 0.935
H 1.444 0.549 1.975
H 3.010 -1.020 1.012
O -2.729 2.238 2.226
H -0.649 -0.826 -0.225
C -1.516 -0.524 0.346
H -0.782 2.560 0.304
H -2.336 -1.222 0.424
H 3.939 -2.620 -3.167
H 2.187 -0.875 -4.326
H -3.664 -0.705 2.350
H -4.696 0.738 2.455
C -2.750 1.132 1.718
O 0.672 1.167 0.151
C 2.457 -0.752 -1.057
C 3.293 -1.873 -2.746
H -4.357 -0.022 0.884
H -0.165 2.006 1.850
C 2.351 -0.475 0.353
C -0.452 1.678 0.848

Rotational constants (GHz): 1.895, 0.279, 0.267

NS(=O)(=O)[C@H]1C[C@H](O)CNCS1, C5H12N2O3S2

24
C5H12N2O3S2
H -0.826 -1.321 1.890
N -1.390 -0.485 1.867
H -1.049 1.569 1.722
O 1.343 -0.682 2.040
H -0.455 0.806 3.197
H 2.241 -0.808 1.724
O 2.111 -0.900 -2.249
O -0.132 -1.784 -2.861
S 0.692 -0.745 -2.338
H 0.085 -1.315 -0.211
H 2.044 0.409 -0.213
H -2.604 -1.471 0.534
H -3.141 0.166 0.937
S -1.602 0.282 -0.817
C -2.269 -0.458 0.742
H -0.369 0.569 -3.794
H 1.268 0.948 -3.643
H 1.446 1.385 1.972
C 0.090 -0.339 -0.704
N 0.426 0.644 -3.176
C 0.856 0.566 1.548
C 1.003 0.635 0.031
H 0.791 1.647 -0.317
C -0.559 0.681 2.119

Rotational constants (GHz): 1.197, 0.562, 0.457